**Computed enthalpies of isomers (isolated molecules, 298.15 K, machine-learned potential, ±1.2 kJ/mol)**

C6H7NO

| isomer | enthalpy above the lowest of these (kJ/mol) |
| --- | --- |
| C#C[C@H]1CCC(=O)N1 | 0.0 |
| CC#C[C@H]1CC(=O)N1 | 60.2 |
| C#CC[C@H]1CC(=O)N1 | 65.7 |

C4H5NO4

| isomer | enthalpy above the lowest of these (kJ/mol) |
| --- | --- |
| O=C(O)/C=N/C(=O)CO | 0.0 |
| O=C(O)/C=N\C(=O)CO | 1.9 |